# Bond dissociation enthalpy by substituent (computed, gas phase, 298.15 K, ±2 kJ/mol)

| substituent | molecule | product | bond dissociation enthalpy (kJ/mol) |
| --- | --- | --- | --- |
| carbamoyl | NC(=O)C(O)C[N+](=O)[O-] | NC(=O)[CH]O + [CH2][N+](=O)[O-] | 325.5 |
| propargyl | C#CCC(O)C[N+](=O)[O-] | C#CC[CH]O + [CH2][N+](=O)[O-] | 370.7 |
| methoxymethyl | COCC(O)C[N+](=O)[O-] | COC[CH]O + [CH2][N+](=O)[O-] | 365.6 |
| methoxy | COC(O)C[N+](=O)[O-] | CO[CH]O + [CH2][N+](=O)[O-] | 374.5 |
| H | O=[N+]([O-])CCO | [CH2][N+](=O)[O-] + [CH2]O | 371.1 |
| trimethylsilyl | C[Si](C)(C)C(O)C[N+](=O)[O-] | C[Si](C)(C)[CH]O + [CH2][N+](=O)[O-] | 352.1 |
| hydroxy | O=[N+]([O-])CC(O)O | [CH2][N+](=O)[O-] + O[CH]O | 382.1 |
| allyl | C=CCC(O)C[N+](=O)[O-] | C=CC[CH]O + [CH2][N+](=O)[O-] | 366.3 |
| benzyl | O=[N+]([O-])CC(O)Cc1ccccc1 | [CH2][N+](=O)[O-] + O[CH]Cc1ccccc1 | 370.1 |

| substituent | molecule | product | bond dissociation enthalpy (kJ/mol) |
| --- | --- | --- | --- |
| cyanomethyl | N#CC[SiH2]CC(N)=O | N#CC[SiH2] + [CH2]C(N)=O | 376.0 |
| 4-methoxyphenyl | COc1ccc([SiH2]CC(N)=O)cc1 | COc1ccc([SiH2])cc1 + [CH2]C(N)=O | 356.9 |
| 4-fluorophenyl | NC(=O)C[SiH2]c1ccc(F)cc1 | [CH2]C(N)=O + Fc1ccc([SiH2])cc1 | 357.4 |
| bromo | NC(=O)C[SiH2]Br | [CH2]C(N)=O + [SiH2]Br | 361.4 |
| 4-pyridyl | NC(=O)C[SiH2]c1ccncc1 | [CH2]C(N)=O + [SiH2]c1ccncc1 | 356.8 |
| 4-methylphenyl | Cc1ccc([SiH2]CC(N)=O)cc1 | Cc1ccc([SiH2])cc1 + [CH2]C(N)=O | 356.2 |
| methoxycarbonyl | COC(=O)[SiH2]CC(N)=O | COC(=O)[SiH2] + [CH2]C(N)=O | 368.2 |
| 4-chlorophenyl | NC(=O)C[SiH2]c1ccc(Cl)cc1 | [CH2]C(N)=O + [SiH2]c1ccc(Cl)cc1 | 357.1 |
| H | NC(=O)C[SiH3] | [CH2]C(N)=O + [SiH3] | 350.4 |
| 2-furyl | NC(=O)C[SiH2]c1ccco1 | [CH2]C(N)=O + [SiH2]c1ccco1 | 358.9 |

| substituent | molecule | product | bond dissociation enthalpy (kJ/mol) |
| --- | --- | --- | --- |
| ethynyl | C#CCC(C)OC(=O)CC=O | C#C[CH]C(C)OC(=O)CC=O + [H] | 378.4 |
| chloromethyl | CC(CCCl)OC(=O)CC=O | CC([CH]CCl)OC(=O)CC=O + [H] | 417.1 |
| H | CC(C)OC(=O)CC=O | [CH2]C(C)OC(=O)CC=O + [H] | 430.3 |
| silyl | CC(C[SiH3])OC(=O)CC=O | CC([CH][SiH3])OC(=O)CC=O + [H] | 411.1 |
| cyclobutyl | CC(CC1CCC1)OC(=O)CC=O | CC([CH]C1CCC1)OC(=O)CC=O + [H] | 413.3 |
| allyl | C=CCCC(C)OC(=O)CC=O | C=CC[CH]C(C)OC(=O)CC=O + [H] | 420.4 |
| phenoxy | CC(COc1ccccc1)OC(=O)CC=O | CC([CH]Oc1ccccc1)OC(=O)CC=O + [H] | 402.9 |
| dimethylamino | CC(CN(C)C)OC(=O)CC=O | CC([CH]N(C)C)OC(=O)CC=O + [H] | 381.7 |